Calculated deprotonation enthalpy by substituent (isolated molecules, 298.15 K, ±0.5 kcal/mol)

substituent: molecule, product, deprotonation enthalpy (kcal/mol)
nitro: C#CC(C)(C)C[N+](=O)[O-], C#CC(C)(C)[CH-][N+](=O)[O-], 352.0
acetyl: C#CC(C)(C)CC(C)=O, C#CC(C)(C)[CH-]C(C)=O, 360.2
methylsulfonyl: C#CC(C)(C)CS(C)(=O)=O, C#CC(C)(C)[CH-]S(C)(=O)=O, 362.8
methoxycarbonyl: C#CC(C)(C)CC(=O)OC, C#CC(C)(C)[CH-]C(=O)OC, 365.9
cyano: C#CC(C)(C)CC#N, C#CC(C)(C)[CH-]C#N, 369.3